## Computed bond lengths and angles of CS(=O)(=O)/C=C/C=C\C=C\B(O)O (isolated molecules, atoms numbered as in the SMILES, hydrogens last)

bond,length (Å)
C1-S2,1.767
S2=O3,1.433
S2=O4,1.433
S2-C5,1.751
C5=C6,1.340
C6-C7,1.447
C7=C8,1.351
C8-C9,1.448
C9=C10,1.348
C10-B11,1.557
B11-O12,1.368
B11-O13,1.360

angle,value (degrees)
C1-S2-O3,107.6
C1-S2-O4,107.8
C1-S2-C5,103.5
O3-S2-O4,120.6
O3-S2-C5,107.6
O4-S2-C5,108.5
S2-C5-C6,120.5
C5-C6-C7,122.7
C6-C7-C8,125.2
C7-C8-C9,126.3
C8-C9-C10,123.0
C9-C10-B11,122.1
C10-B11-O12,123.2
C10-B11-O13,118.6